Conformers (computed, gas phase, atoms numbered as in the SMILES, hydrogens last, machine-learned potential, ±0.004 eV)

C#C[C@@H]1CC[C@@](Br)(C#CSc2ccnnc2)CS1

conformer  shape                                                                            energy above the lowest (eV)
1          C9-S10-C11-C12 -1°; C2 on C3 equatorial; Br7 on C6 axial; C8 on C6 equatorial    0.000
2          C9-S10-C11-C12 4°; C2 on C3 equatorial; Br7 on C6 axial; C8 on C6 equatorial     0.000
3          C9-S10-C11-C12 178°; C2 on C3 equatorial; Br7 on C6 axial; C8 on C6 equatorial   0.042
4          C9-S10-C11-C12 -174°; C2 on C3 equatorial; Br7 on C6 axial; C8 on C6 equatorial  0.046
5          C9-S10-C11-C12 180°; C2 on C3 equatorial; Br7 on C6 axial; C8 on C6 equatorial   0.047

C#C[C@@H]1CC[C@](Br)(C#CSc2ccnnc2)CS1

conformer  shape                                                                            energy above the lowest (eV)
1          C9-S10-C11-C12 3°; C2 on C3 equatorial; Br7 on C6 equatorial; C8 on C6 axial     0.000
2          C9-S10-C11-C12 4°; C2 on C3 equatorial; Br7 on C6 equatorial; C8 on C6 axial     0.001
3          C9-S10-C11-C12 -176°; C2 on C3 equatorial; Br7 on C6 equatorial; C8 on C6 axial  0.043
4          C9-S10-C11-C12 -1°; C2 on C3 axial; Br7 on C6 axial; C8 on C6 equatorial         0.046

C#C[C@@H]1CC[C@@H](Br)C[C@@]1(C(C)=O)C(C)C

conformer  shape                                                                                                                     energy above the lowest (eV)
1          C8-C9-C10-C11 -172°; C8-C9-C13-C14 64°; C2 on C3 equatorial; Br7 on C6 equatorial; C10 on C9 axial; C13 on C9 equatorial  0.000
2          C8-C9-C10-C11 52°; C8-C9-C13-C14 -157°; C2 on C3 equatorial; Br7 on C6 equatorial; C10 on C9 axial; C13 on C9 equatorial  0.080
3          C8-C9-C10-C11 -150°; C8-C9-C13-C14 77°; C2 on C3 equatorial; Br7 on C6 equatorial; C10 on C9 axial; C13 on C9 equatorial  0.122
4          C8-C9-C10-C11 19°; C8-C9-C13-C14 -67°; C2 on C3 axial; Br7 on C6 axial; C10 on C9 equatorial; C13 on C9 axial             0.147
5          C8-C9-C10-C11 173°; C8-C9-C13-C14 -58°                                                                                    0.189

C#C[C@@H]1CC[C@@H](Br)C[C@]1(C(C)=O)C(C)C

conformer  shape                                                                                                                     energy above the lowest (eV)
1          C8-C9-C10-C11 -53°; C8-C9-C13-C14 -39°; C2 on C3 axial; Br7 on C6 axial; C10 on C9 axial; C13 on C9 equatorial            0.000
2          C8-C9-C10-C11 142°; C8-C9-C13-C14 54°; C2 on C3 axial; Br7 on C6 axial; C10 on C9 axial; C13 on C9 equatorial             0.032
3          C8-C9-C10-C11 131°; C8-C9-C13-C14 34°; C2 on C3 equatorial; Br7 on C6 equatorial; C10 on C9 equatorial; C13 on C9 axial   0.094
4          C8-C9-C10-C11 -29°; C8-C9-C13-C14 61°                                                                                     0.116
5          C8-C9-C10-C11 166°; C8-C9-C13-C14 -76°; C2 on C3 equatorial; Br7 on C6 equatorial; C10 on C9 equatorial; C13 on C9 axial  0.146